Effects of one substituent (computed, gas phase, 298.15 K, ±0.02 eV)

Bond dissociation enthalpy

| substituent | molecule | product | bond dissociation enthalpy (eV) |
| --- | --- | --- | --- |
| acetyl | CC(=O)CCCCN=[N+]=[N-] | CC(=O)CCC[CH]N=[N+]=[N-] + [H] | 3.926 |
| H | CCCCN=[N+]=[N-] | CCC[CH]N=[N+]=[N-] + [H] | 3.942 |
| methylthio | CSCCCCN=[N+]=[N-] | CSCCC[CH]N=[N+]=[N-] + [H] | 3.946 |
| ethynyl | C#CCCCCN=[N+]=[N-] | C#CCCC[CH]N=[N+]=[N-] + [H] | 3.949 |
| cyclopropyl | [N-]=[N+]=NCCCCC1CC1 | [N-]=[N+]=N[CH]CCCC1CC1 + [H] | 3.954 |
| hydroxymethyl | [N-]=[N+]=NCCCCCO | [N-]=[N+]=N[CH]CCCCO + [H] | 3.954 |
| acetoxy | CC(=O)OCCCCN=[N+]=[N-] | CC(=O)OCCC[CH]N=[N+]=[N-] + [H] | 3.957 |

| substituent | molecule | product | bond dissociation enthalpy (eV) |
| --- | --- | --- | --- |
| acetamido | CC(=O)Nc1ccccc1[N+](=O)[O-] | CC(=O)Nc1[c]cccc1[N+](=O)[O-] + [H] | 4.879 |
| ethyl | CCc1ccccc1[N+](=O)[O-] | CCc1[c]cccc1[N+](=O)[O-] + [H] | 4.903 |
| cyclopropyl | O=[N+]([O-])c1ccccc1C1CC1 | O=[N+]([O-])c1ccc[c]c1C1CC1 + [H] | 4.913 |
| H | nitrobenzene, O=[N+]([O-])c1ccccc1 | O=[N+]([O-])c1c[c]ccc1 + [H] | 4.923 |
| trifluoromethyl | O=[N+]([O-])c1ccccc1C(F)(F)F | O=[N+]([O-])c1ccc[c]c1C(F)(F)F + [H] | 4.964 |
| methoxycarbonyl | COC(=O)c1ccccc1[N+](=O)[O-] | COC(=O)c1[c]cccc1[N+](=O)[O-] + [H] | 4.981 |
| chloro | O=[N+]([O-])c1ccccc1Cl | O=[N+]([O-])c1ccc[c]c1Cl + [H] | 4.981 |
| methylsulfonyl | CS(=O)(=O)c1ccccc1[N+](=O)[O-] | CS(=O)(=O)c1[c]cccc1[N+](=O)[O-] + [H] | 4.995 |
| acetoxy | CC(=O)Oc1ccccc1[N+](=O)[O-] | CC(=O)Oc1[c]cccc1[N+](=O)[O-] + [H] | 5.000 |
| formyl | O=Cc1ccccc1[N+](=O)[O-] | O=Cc1[c]cccc1[N+](=O)[O-] + [H] | 5.007 |
| hydroxy | O=[N+]([O-])c1ccccc1O | O=[N+]([O-])c1ccc[c]c1O + [H] | 5.010 |
| fluoro | O=[N+]([O-])c1ccccc1F | O=[N+]([O-])c1ccc[c]c1F + [H] | 5.019 |

Deprotonation enthalpy

| substituent | molecule | product | deprotonation enthalpy (eV) |
| --- | --- | --- | --- |
| carbamoyl | CC(=O)ON1CCC(C(N)=O)CC1=O | CC(=O)ON1CCC(C(N)=O)[CH-]C1=O | 15.224 |
| acetoxy | CC(=O)OC1CCN(OC(C)=O)C(=O)C1 | CC(=O)OC1[CH-]C(=O)N(OC(C)=O)CC1 | 15.275 |
| cyano | CC(=O)ON1CCC(C#N)CC1=O | CC(=O)ON1CCC(C#N)[CH-]C1=O | 15.364 |
| acetamido | CC(=O)NC1CCN(OC(C)=O)C(=O)C1 | CC(=O)NC1[CH-]C(=O)N(OC(C)=O)CC1 | 15.560 |
| hydroxy | CC(=O)ON1CCC(O)CC1=O | CC(=O)ON1CCC(O)[CH-]C1=O | 15.570 |
| amino | CC(=O)ON1CCC(N)CC1=O | CC(=O)ON1CCC(N)[CH-]C1=O | 15.602 |
| tert-butyl | CC(=O)ON1CCC(C(C)(C)C)CC1=O | CC(=O)ON1CCC(C(C)(C)C)[CH-]C1=O | 15.626 |
| aminomethyl | CC(=O)ON1CCC(CN)CC1=O | CC(=O)ON1CCC(CN)[CH-]C1=O | 15.705 |
| H | CC(=O)ON1CCCCC1=O | CC(=O)ON1CCC[CH-]C1=O | 15.748 |
| benzyl | CC(=O)ON1CCC(Cc2ccccc2)CC1=O | CC(=O)ON1CCC(Cc2ccccc2)[CH-]C1=O | 15.821 |
| ethyl | CCC1CCN(OC(C)=O)C(=O)C1 | CCC1[CH-]C(=O)N(OC(C)=O)CC1 | 15.891 |
| isopropyl | CC(=O)ON1CCC(C(C)C)CC1=O | CC(=O)ON1CCC(C(C)C)[CH-]C1=O | 15.933 |